**Computed enthalpies of homolysis (gas phase, 298.15 K, machine-learned potential, ±2 kJ/mol)**

C=CCS(=O)(=O)NCc1ccccc1:

{"bond": "C-C", "radicals_formed": "vinyl radical ([CH]=C) + [CH2]S(=O)(=O)NCc1ccccc1", "enthalpy_of_homolysis_kj_per_mol": 434.3}
{"bond": "C-S", "radicals_formed": "allyl radical ([CH2]C=C) + O=[S](=O)NCc1ccccc1", "enthalpy_of_homolysis_kj_per_mol": 254.2}
{"bond": "N-S", "radicals_formed": "C=CC[S](=O)=O + [NH]Cc1ccccc1", "enthalpy_of_homolysis_kj_per_mol": 319.4}
{"bond": "C-N", "radicals_formed": "C=CCS([NH])(=O)=O + benzyl radical ([CH2]c1ccccc1)", "enthalpy_of_homolysis_kj_per_mol": 325.5}
{"bond": "C-C", "radicals_formed": "[CH2]NS(=O)(=O)CC=C + phenyl radical ([c]1ccccc1)", "enthalpy_of_homolysis_kj_per_mol": 411.8}
{"bond": "C-H", "radicals_formed": "[CH]=CCS(=O)(=O)NCc1ccccc1 + hydrogen atom ([H])", "enthalpy_of_homolysis_kj_per_mol": 467.9}
{"bond": "C-H", "radicals_formed": "C=[C]CS(=O)(=O)NCc1ccccc1 + hydrogen atom ([H])", "enthalpy_of_homolysis_kj_per_mol": 461.9}
{"bond": "C-H", "radicals_formed": "C=C[CH]S(=O)(=O)NCc1ccccc1 + hydrogen atom ([H])", "enthalpy_of_homolysis_kj_per_mol": 370.3}
{"bond": "N-H", "radicals_formed": "C=CCS(=O)(=O)[N]Cc1ccccc1 + hydrogen atom ([H])", "enthalpy_of_homolysis_kj_per_mol": 428.4}
{"bond": "C-H", "radicals_formed": "C=CCS(=O)(=O)N[CH]c1ccccc1 + hydrogen atom ([H])", "enthalpy_of_homolysis_kj_per_mol": 355.1}
{"bond": "C-H", "radicals_formed": "C=CCS(=O)(=O)NCc1[c]cccc1 + hydrogen atom ([H])", "enthalpy_of_homolysis_kj_per_mol": 469.5}
{"bond": "C-H", "radicals_formed": "C=CCS(=O)(=O)NCc1c[c]ccc1 + hydrogen atom ([H])", "enthalpy_of_homolysis_kj_per_mol": 472.3}
{"bond": "C-H", "radicals_formed": "C=CCS(=O)(=O)NCc1cc[c]cc1 + hydrogen atom ([H])", "enthalpy_of_homolysis_kj_per_mol": 472.5}

CC(=O)CNS(=O)(=O)CBr:

{"bond": "C-C", "radicals_formed": "methyl radical ([CH3]) + O=[C]CNS(=O)(=O)CBr", "enthalpy_of_homolysis_kj_per_mol": 368.1}
{"bond": "C-C", "radicals_formed": "acetyl radical (C[C]=O) + [CH2]NS(=O)(=O)CBr", "enthalpy_of_homolysis_kj_per_mol": 333.3}
{"bond": "C-N", "radicals_formed": "[CH2]C(C)=O + [NH]S(=O)(=O)CBr", "enthalpy_of_homolysis_kj_per_mol": 359.0}
{"bond": "N-S", "radicals_formed": "CC(=O)C[NH] + O=[S](=O)CBr", "enthalpy_of_homolysis_kj_per_mol": 324.0}
{"bond": "C-S", "radicals_formed": "CC(=O)CN[S](=O)=O + [CH2]Br", "enthalpy_of_homolysis_kj_per_mol": 293.5}
{"bond": "C-Br", "radicals_formed": "[CH2]S(=O)(=O)NCC(C)=O + bromine atom ([Br])", "enthalpy_of_homolysis_kj_per_mol": 287.9}
{"bond": "C-H", "radicals_formed": "[CH2]C(=O)CNS(=O)(=O)CBr + hydrogen atom ([H])", "enthalpy_of_homolysis_kj_per_mol": 404.0}
{"bond": "C-H", "radicals_formed": "CC(=O)[CH]NS(=O)(=O)CBr + hydrogen atom ([H])", "enthalpy_of_homolysis_kj_per_mol": 350.4}
{"bond": "N-H", "radicals_formed": "CC(=O)C[N]S(=O)(=O)CBr + hydrogen atom ([H])", "enthalpy_of_homolysis_kj_per_mol": 444.6}
{"bond": "C-H", "radicals_formed": "CC(=O)CNS(=O)(=O)[CH]Br + hydrogen atom ([H])", "enthalpy_of_homolysis_kj_per_mol": 412.0}

CC(=O)CNS(=O)(=O)CC#N:

{"bond": "C-C", "radicals_formed": "methyl radical ([CH3]) + N#CCS(=O)(=O)NC[C]=O", "enthalpy_of_homolysis_kj_per_mol": 368.9}
{"bond": "C-C", "radicals_formed": "acetyl radical (C[C]=O) + [CH2]NS(=O)(=O)CC#N", "enthalpy_of_homolysis_kj_per_mol": 337.6}
{"bond": "C-N", "radicals_formed": "[CH2]C(C)=O + N#CCS([NH])(=O)=O", "enthalpy_of_homolysis_kj_per_mol": 364.8}
{"bond": "N-S", "radicals_formed": "CC(=O)C[NH] + N#CC[S](=O)=O", "enthalpy_of_homolysis_kj_per_mol": 330.3}
{"bond": "C-S", "radicals_formed": "CC(=O)CN[S](=O)=O + [CH2]C#N", "enthalpy_of_homolysis_kj_per_mol": 266.0}
{"bond": "C-C", "radicals_formed": "[CH2]S(=O)(=O)NCC(C)=O + [C]#N", "enthalpy_of_homolysis_kj_per_mol": 496.4}
{"bond": "C-H", "radicals_formed": "[CH2]C(=O)CNS(=O)(=O)CC#N + hydrogen atom ([H])", "enthalpy_of_homolysis_kj_per_mol": 402.7}
{"bond": "C-H", "radicals_formed": "CC(=O)[CH]NS(=O)(=O)CC#N + hydrogen atom ([H])", "enthalpy_of_homolysis_kj_per_mol": 354.7}
{"bond": "N-H", "radicals_formed": "CC(=O)C[N]S(=O)(=O)CC#N + hydrogen atom ([H])", "enthalpy_of_homolysis_kj_per_mol": 449.8}
{"bond": "C-H", "radicals_formed": "CC(=O)CNS(=O)(=O)[CH]C#N + hydrogen atom ([H])", "enthalpy_of_homolysis_kj_per_mol": 397.8}

CC(=O)CNS(=O)(=O)CC(=O)O:

{"bond": "C-C", "radicals_formed": "methyl radical ([CH3]) + O=[C]CNS(=O)(=O)CC(=O)O", "enthalpy_of_homolysis_kj_per_mol": 363.2}
{"bond": "C-C", "radicals_formed": "acetyl radical (C[C]=O) + [CH2]NS(=O)(=O)CC(=O)O", "enthalpy_of_homolysis_kj_per_mol": 335.0}
{"bond": "C-N", "radicals_formed": "[CH2]C(C)=O + [NH]S(=O)(=O)CC(=O)O", "enthalpy_of_homolysis_kj_per_mol": 366.1}
{"bond": "N-S", "radicals_formed": "CC(=O)C[NH] + O=C(O)C[S](=O)=O", "enthalpy_of_homolysis_kj_per_mol": 328.1}
{"bond": "C-S", "radicals_formed": "CC(=O)CN[S](=O)=O + [CH2]C(=O)O", "enthalpy_of_homolysis_kj_per_mol": 286.8}
{"bond": "C-C", "radicals_formed": "[CH2]S(=O)(=O)NCC(C)=O + O=[C]O", "enthalpy_of_homolysis_kj_per_mol": 388.3}
{"bond": "C-O", "radicals_formed": "CC(=O)CNS(=O)(=O)C[C]=O + hydroxyl radical ([OH])", "enthalpy_of_homolysis_kj_per_mol": 459.5}
{"bond": "C-H", "radicals_formed": "[CH2]C(=O)CNS(=O)(=O)CC(=O)O + hydrogen atom ([H])", "enthalpy_of_homolysis_kj_per_mol": 406.0}
{"bond": "C-H", "radicals_formed": "CC(=O)[CH]NS(=O)(=O)CC(=O)O + hydrogen atom ([H])", "enthalpy_of_homolysis_kj_per_mol": 357.4}
{"bond": "N-H", "radicals_formed": "CC(=O)C[N]S(=O)(=O)CC(=O)O + hydrogen atom ([H])", "enthalpy_of_homolysis_kj_per_mol": 441.2}
{"bond": "C-H", "radicals_formed": "CC(=O)CNS(=O)(=O)[CH]C(=O)O + hydrogen atom ([H])", "enthalpy_of_homolysis_kj_per_mol": 412.9}
{"bond": "O-H", "radicals_formed": "CC(=O)CNS(=O)(=O)CC([O])=O + hydrogen atom ([H])", "enthalpy_of_homolysis_kj_per_mol": 466.2}

CC(=O)CNS(=O)(=O)CC(F)(F)F:

{"bond": "C-C", "radicals_formed": "methyl radical ([CH3]) + O=[C]CNS(=O)(=O)CC(F)(F)F", "enthalpy_of_homolysis_kj_per_mol": 364.9}
{"bond": "C-C", "radicals_formed": "acetyl radical (C[C]=O) + [CH2]NS(=O)(=O)CC(F)(F)F", "enthalpy_of_homolysis_kj_per_mol": 333.3}
{"bond": "C-N", "radicals_formed": "[CH2]C(C)=O + [NH]S(=O)(=O)CC(F)(F)F", "enthalpy_of_homolysis_kj_per_mol": 358.9}
{"bond": "N-S", "radicals_formed": "CC(=O)C[NH] + O=[S](=O)CC(F)(F)F", "enthalpy_of_homolysis_kj_per_mol": 322.5}
{"bond": "C-S", "radicals_formed": "CC(=O)CN[S](=O)=O + [CH2]C(F)(F)F", "enthalpy_of_homolysis_kj_per_mol": 296.8}
{"bond": "C-C", "radicals_formed": "[CH2]S(=O)(=O)NCC(C)=O + F[C](F)F", "enthalpy_of_homolysis_kj_per_mol": 405.1}
{"bond": "C-F", "radicals_formed": "CC(=O)CNS(=O)(=O)C[C](F)F + fluorine atom ([F])", "enthalpy_of_homolysis_kj_per_mol": 522.7}
{"bond": "C-H", "radicals_formed": "[CH2]C(=O)CNS(=O)(=O)CC(F)(F)F + hydrogen atom ([H])", "enthalpy_of_homolysis_kj_per_mol": 404.4}
{"bond": "C-H", "radicals_formed": "CC(=O)[CH]NS(=O)(=O)CC(F)(F)F + hydrogen atom ([H])", "enthalpy_of_homolysis_kj_per_mol": 351.9}
{"bond": "N-H", "radicals_formed": "CC(=O)C[N]S(=O)(=O)CC(F)(F)F + hydrogen atom ([H])", "enthalpy_of_homolysis_kj_per_mol": 445.7}
{"bond": "C-H", "radicals_formed": "CC(=O)CNS(=O)(=O)[CH]C(F)(F)F + hydrogen atom ([H])", "enthalpy_of_homolysis_kj_per_mol": 429.6}

CC(=O)CNS(=O)(=O)CC=O:

{"bond": "C-C", "radicals_formed": "methyl radical ([CH3]) + O=[C]CNS(=O)(=O)CC=O", "enthalpy_of_homolysis_kj_per_mol": 363.9}
{"bond": "C-C", "radicals_formed": "acetyl radical (C[C]=O) + [CH2]NS(=O)(=O)CC=O", "enthalpy_of_homolysis_kj_per_mol": 336.8}
{"bond": "C-N", "radicals_formed": "[CH2]C(C)=O + [NH]S(=O)(=O)CC=O", "enthalpy_of_homolysis_kj_per_mol": 359.0}
{"bond": "N-S", "radicals_formed": "CC(=O)C[NH] + O=CC[S](=O)=O", "enthalpy_of_homolysis_kj_per_mol": 324.7}
{"bond": "C-S", "radicals_formed": "CC(=O)CN[S](=O)=O + [CH2]C=O", "enthalpy_of_homolysis_kj_per_mol": 275.0}
{"bond": "C-C", "radicals_formed": "[CH2]S(=O)(=O)NCC(C)=O + formyl radical ([CH]=O)", "enthalpy_of_homolysis_kj_per_mol": 351.3}
{"bond": "C-H", "radicals_formed": "[CH2]C(=O)CNS(=O)(=O)CC=O + hydrogen atom ([H])", "enthalpy_of_homolysis_kj_per_mol": 407.5}
{"bond": "C-H", "radicals_formed": "CC(=O)[CH]NS(=O)(=O)CC=O + hydrogen atom ([H])", "enthalpy_of_homolysis_kj_per_mol": 354.1}
{"bond": "N-H", "radicals_formed": "CC(=O)C[N]S(=O)(=O)CC=O + hydrogen atom ([H])", "enthalpy_of_homolysis_kj_per_mol": 444.9}
{"bond": "C-H", "radicals_formed": "CC(=O)CNS(=O)(=O)[CH]C=O + hydrogen atom ([H])", "enthalpy_of_homolysis_kj_per_mol": 399.9}
{"bond": "C-H", "radicals_formed": "CC(=O)CNS(=O)(=O)C[C]=O + hydrogen atom ([H])", "enthalpy_of_homolysis_kj_per_mol": 377.2}

CC(=O)CNS(=O)(=O)CCN:

{"bond": "C-C", "radicals_formed": "methyl radical ([CH3]) + NCCS(=O)(=O)NC[C]=O", "enthalpy_of_homolysis_kj_per_mol": 361.1}
{"bond": "C-C", "radicals_formed": "acetyl radical (C[C]=O) + [CH2]NS(=O)(=O)CCN", "enthalpy_of_homolysis_kj_per_mol": 337.2}
{"bond": "C-N", "radicals_formed": "[CH2]C(C)=O + [NH]S(=O)(=O)CCN", "enthalpy_of_homolysis_kj_per_mol": 360.8}
{"bond": "N-S", "radicals_formed": "CC(=O)C[NH] + NCC[S](=O)=O", "enthalpy_of_homolysis_kj_per_mol": 324.0}
{"bond": "C-S", "radicals_formed": "CC(=O)CN[S](=O)=O + [CH2]CN", "enthalpy_of_homolysis_kj_per_mol": 327.9}
{"bond": "C-C", "radicals_formed": "[CH2]S(=O)(=O)NCC(C)=O + [CH2]N", "enthalpy_of_homolysis_kj_per_mol": 369.2}
{"bond": "C-N", "radicals_formed": "[CH2]CS(=O)(=O)NCC(C)=O + amino radical ([NH2])", "enthalpy_of_homolysis_kj_per_mol": 368.9}
{"bond": "C-H", "radicals_formed": "[CH2]C(=O)CNS(=O)(=O)CCN + hydrogen atom ([H])", "enthalpy_of_homolysis_kj_per_mol": 404.5}
{"bond": "C-H", "radicals_formed": "CC(=O)[CH]NS(=O)(=O)CCN + hydrogen atom ([H])", "enthalpy_of_homolysis_kj_per_mol": 348.3}
{"bond": "N-H", "radicals_formed": "CC(=O)C[N]S(=O)(=O)CCN + hydrogen atom ([H])", "enthalpy_of_homolysis_kj_per_mol": 443.1}
{"bond": "C-H", "radicals_formed": "CC(=O)CNS(=O)(=O)[CH]CN + hydrogen atom ([H])", "enthalpy_of_homolysis_kj_per_mol": 423.5}
{"bond": "C-H", "radicals_formed": "CC(=O)CNS(=O)(=O)C[CH]N + hydrogen atom ([H])", "enthalpy_of_homolysis_kj_per_mol": 379.2}
{"bond": "N-H", "radicals_formed": "CC(=O)CNS(=O)(=O)CC[NH] + hydrogen atom ([H])", "enthalpy_of_homolysis_kj_per_mol": 430.9}

CC(=O)CNS(=O)(=O)CCO:

{"bond": "C-C", "radicals_formed": "methyl radical ([CH3]) + O=[C]CNS(=O)(=O)CCO", "enthalpy_of_homolysis_kj_per_mol": 363.5}
{"bond": "C-C", "radicals_formed": "acetyl radical (C[C]=O) + [CH2]NS(=O)(=O)CCO", "enthalpy_of_homolysis_kj_per_mol": 334.7}
{"bond": "C-N", "radicals_formed": "[CH2]C(C)=O + [NH]S(=O)(=O)CCO", "enthalpy_of_homolysis_kj_per_mol": 350.5}
{"bond": "N-S", "radicals_formed": "CC(=O)C[NH] + O=[S](=O)CCO", "enthalpy_of_homolysis_kj_per_mol": 315.4}
{"bond": "C-S", "radicals_formed": "CC(=O)CN[S](=O)=O + [CH2]CO", "enthalpy_of_homolysis_kj_per_mol": 320.4}
{"bond": "C-C", "radicals_formed": "[CH2]S(=O)(=O)NCC(C)=O + [CH2]O", "enthalpy_of_homolysis_kj_per_mol": 379.9}
{"bond": "C-O", "radicals_formed": "[CH2]CS(=O)(=O)NCC(C)=O + hydroxyl radical ([OH])", "enthalpy_of_homolysis_kj_per_mol": 397.6}
{"bond": "C-H", "radicals_formed": "[CH2]C(=O)CNS(=O)(=O)CCO + hydrogen atom ([H])", "enthalpy_of_homolysis_kj_per_mol": 404.0}
{"bond": "C-H", "radicals_formed": "CC(=O)[CH]NS(=O)(=O)CCO + hydrogen atom ([H])", "enthalpy_of_homolysis_kj_per_mol": 347.6}
{"bond": "N-H", "radicals_formed": "CC(=O)C[N]S(=O)(=O)CCO + hydrogen atom ([H])", "enthalpy_of_homolysis_kj_per_mol": 440.3}
{"bond": "C-H", "radicals_formed": "CC(=O)CNS(=O)(=O)[CH]CO + hydrogen atom ([H])", "enthalpy_of_homolysis_kj_per_mol": 417.9}
{"bond": "C-H", "radicals_formed": "CC(=O)CNS(=O)(=O)C[CH]O + hydrogen atom ([H])", "enthalpy_of_homolysis_kj_per_mol": 388.3}
{"bond": "O-H", "radicals_formed": "CC(=O)CNS(=O)(=O)CC[O] + hydrogen atom ([H])", "enthalpy_of_homolysis_kj_per_mol": 445.7}